Computed reaction energies (isolated molecules, 298.15 K, machine-learned potential, ±2 kJ/mol):

reaction	heat of reaction (kJ/mol)	ΔG (kJ/mol)
N#CC(CN)CBr + ammonia (N) → N#CC(CN)CN + hydrogen bromide (Br)	16	18
N#CC(CN)CBr → C=C(C#N)CN + hydrogen bromide (Br)	64	19
N#CC(CN)CBr + hydrogen chloride (Cl) → N#CC(CN)CCl + hydrogen bromide (Br)	9	9
N#CC(CN)CBr + methane (C) → ethylamine (CCN) + N#CCCBr	23	13
N#CC(CS)B(O)O + water (O) → NC(=O)C(CS)B(O)O	-86	-34
N#CC(CS)B(O)O + chlorine (ClCl) → N#CC(Cl)(CS)B(O)O + hydrogen chloride (Cl)	-97	-94
N#CC(CS)B(O)O + methane (C) → acetonitrile (CC#N) + OB(O)CCS	11	7
N#CC(CS)B(O)O + methane (C) → CCS + N#CCB(O)O	8	-2